**Conformers, computed (gas phase, atoms numbered as in the SMILES, hydrogens last, ±0.004 eV)**

C/C(=C\CC#N)C(C)C

conformer	shape	relative energy (eV)
1	C2-C3-C4-C5 -121°; C1-C2-C7-C8 58°	0.000
2	C2-C3-C4-C5 -118°; C1-C2-C7-C8 -61°	0.007
3	C2-C3-C4-C5 119°; C1-C2-C7-C8 -71°	0.016

NC[C@H](O)CC(=O)O

conformer	shape	relative energy (eV)
1	H9-N1-C2-C3 -63°; N1-C2-C3-O4 62°; C2-C3-O4-H14 -179°; C2-C3-C5-C6 179°; C3-C5-C6-O7 -15°; hydrogen bond O4-H···O7 2.04 Å	0.000
2	H9-N1-C2-C3 -81°; N1-C2-C3-O4 -50°; C2-C3-O4-H14 35°; C2-C3-C5-C6 57°; C3-C5-C6-O7 -135°; hydrogen bond O4-H···N1 2.09 Å; hydrogen bond O8-H···O4 1.80 Å	0.018
3	H9-N1-C2-C3 68°; N1-C2-C3-O4 58°; C2-C3-O4-H14 179°; C2-C3-C5-C6 -179°; C3-C5-C6-O7 -17°; hydrogen bond O4-H···O7 2.06 Å	0.051
4	H9-N1-C2-C3 77°; N1-C2-C3-O4 -172°; C2-C3-O4-H14 -70°; C2-C3-C5-C6 67°; C3-C5-C6-O7 17°; hydrogen bond O4-H···O7 2.05 Å	0.073
5	H9-N1-C2-C3 -151°; N1-C2-C3-O4 53°; C2-C3-O4-H14 -39°; C2-C3-C5-C6 -70°; C3-C5-C6-O7 -6°; hydrogen bond O4-H···N1 2.16 Å	0.077